# Computed electron affinities of radicals (isolated molecules, 298.15 K, machine-learned potential, ±0.5 kcal/mol)

radical	anion	electron affinity (kcal/mol)
CC(=O)[CH]CCC[Si](C)(C)C	CC(=O)[CH-]CCC[Si](C)(C)C	42.1
[CH2]C(=O)NC=[N+]=[N-]	[CH2-]C(=O)NC=[N+]=[N-]	44.3
CC(=O)[N]C=[N+]=[N-]	CC(=O)[N-]C=[N+]=[N-]	46.4
[CH2]C(=O)CCCC[Si](C)(C)C	[CH2-]C(=O)CCCC[Si](C)(C)C	47.8
[O]Cc1ccc(S)cc1	[O-]Cc1ccc(S)cc1	53.2
[O]Cc1csc(Br)n1	[O-]Cc1csc(Br)n1	55.9
OCc1ccc([S])cc1	OCc1ccc([S-])cc1	58.1
[CH2]C(=O)Nc1ccc(C#N)cn1	[CH2-]C(=O)Nc1ccc(C#N)cn1	58.4
O=C(NCC(F)(F)F)OC[S]	O=C(NCC(F)(F)F)OC[S-]	58.5
O=C1NC(Cl)[C]1c1ccc(Cl)cc1	O=C1NC(Cl)[C-]1c1ccc(Cl)cc1	59.8
C#CC1=CC=C(P(C)C)[N]1	C#Cc1ccc(P(C)C)[n-]1	60.4
[C]#Cc1ccc(P(C)C)[nH]1	[C-]#Cc1ccc(P(C)C)[nH]1	67.6
C=CC[N]C(=O)c1cccc(C2CC2)c1	C=CC[N-]C(=O)c1cccc(C2CC2)c1	68.8
CC(C)C=CB([O])O	CC(C)C=CB([O-])O	72.7
[C]#CCN1CC1	[C-]#CCN1CC1	72.9
CC(=O)[N]c1ccc(C#N)cn1	CC(=O)[N-]c1ccc(C#N)cn1	79.2
O=C([N]CC(F)(F)F)OCS	O=C([N-]CC(F)(F)F)OCS	81.0